Bond strengths (computed, gas phase, 298.15 K, some bonds left out, ±0.03 eV):

O=CN(CCC(=O)O)CC(F)F:

bond  radicals formed                               bond dissociation enthalpy (eV)
C-C   [CH2]N(C=O)CC(F)F + [CH2]C(=O)O               3.492
C-C   [CH2]N(C=O)CCC(=O)O + F[CH]F                  3.809
C-C   [CH2]CN(C=O)CC(F)F + O=[C]O                   4.051
C-N   formyl radical, [CH]=O + O=C(O)CC[N]CC(F)F    4.076
C-H   O=[C]N(CCC(=O)O)CC(F)F + hydrogen atom, [H]   4.126
C-N   O=C[N]CCC(=O)O + [CH2]C(F)F                   4.143
C-H   O=CN([CH]CC(=O)O)CC(F)F + hydrogen atom, [H]  4.153
C-H   O=CN(C[CH]C(=O)O)CC(F)F + hydrogen atom, [H]  4.172
C-N   O=C[N]CC(F)F + [CH2]CC(=O)O                   4.187
C-H   O=CN([CH]C(F)F)CCC(=O)O + hydrogen atom, [H]  4.238
C-H   O=CN(CCC(=O)O)C[C](F)F + hydrogen atom, [H]   4.405
C-O   O=[C]CCN(C=O)CC(F)F + hydroxyl radical, [OH]  4.783
O-H   [O]C(=O)CCN(C=O)CC(F)F + hydrogen atom, [H]   4.798
C-F   O=CN(C[CH]F)CCC(=O)O + fluorine atom, [F]     5.224

CC(=O)NCC(=O)OCC(C)(C)C:

bond  radicals formed                                     bond dissociation enthalpy (eV)
C-H   CC(=O)N[CH]C(=O)OCC(C)(C)C + hydrogen atom, [H]     3.654
C-C   [CH2]NC(C)=O + CC(C)(C)CO[C]=O                      3.787
C-C   C[C](C)COC(=O)CNC(C)=O + methyl radical, [CH3]      3.826
C-C   [CH2]OC(=O)CNC(C)=O + tert-butyl radical, C[C](C)C  3.831
C-C   methyl radical, [CH3] + CC(C)(C)COC(=O)CN[C]=O      3.865
C-N   CC([NH])=O + [CH2]C(=O)OCC(C)(C)C                   4.010
C-O   CC(=O)NCC([O])=O + [CH2]C(C)(C)C                    4.044
C-N   acetyl radical, C[C]=O + CC(C)(C)COC(=O)C[NH]       4.202
C-H   [CH2]C(=O)NCC(=O)OCC(C)(C)C + hydrogen atom, [H]    4.270
C-H   CC(=O)NCC(=O)O[CH]C(C)(C)C + hydrogen atom, [H]     4.304
C-O   CC(=O)NC[C]=O + CC(C)(C)C[O]                        4.395
C-H   [CH2]C(C)(C)COC(=O)CNC(C)=O + hydrogen atom, [H]    4.456
N-H   CC(=O)[N]CC(=O)OCC(C)(C)C + hydrogen atom, [H]      4.727

COC(=O)CC(=O)OCCc1ccccc1:

bond  radicals formed                                      bond dissociation enthalpy (eV)
C-C   [CH2]OC(=O)CC(=O)OC + benzyl radical, [CH2]c1ccccc1  3.457
C-C   [CH2]C(=O)OC + O=[C]OCCc1ccccc1                      3.839
C-C   CO[C]=O + [CH2]C(=O)OCCc1ccccc1                      3.848
C-O   methyl radical, [CH3] + [O]C(=O)CC(=O)OCCc1ccccc1    3.887
C-H   COC(=O)CC(=O)OC[CH]c1ccccc1 + hydrogen atom, [H]     3.923
C-O   COC(=O)CC([O])=O + [CH2]Cc1ccccc1                    4.034
C-H   COC(=O)[CH]C(=O)OCCc1ccccc1 + hydrogen atom, [H]     4.219
C-H   COC(=O)CC(=O)O[CH]Cc1ccccc1 + hydrogen atom, [H]     4.284
C-H   [CH2]OC(=O)CC(=O)OCCc1ccccc1 + hydrogen atom, [H]    4.342
C-O   methoxy radical, C[O] + O=[C]CC(=O)OCCc1ccccc1       4.395
C-O   COC(=O)C[C]=O + [O]CCc1ccccc1                        4.412
C-C   [CH2]COC(=O)CC(=O)OC + phenyl radical, [c]1ccccc1    4.566
C-H   COC(=O)CC(=O)OCCc1cc[c]cc1 + hydrogen atom, [H]      4.893
C-H   COC(=O)CC(=O)OCCc1c[c]ccc1 + hydrogen atom, [H]      4.896
C-H   COC(=O)CC(=O)OCCc1[c]cccc1 + hydrogen atom, [H]      4.909

C#CC1COC(=O)C1:

bond  radicals formed                         bond dissociation enthalpy (eV)
C-H   C#C[C]1COC(=O)C1 + hydrogen atom, [H]   3.777
C-H   C#CC1[CH]C(=O)OC1 + hydrogen atom, [H]  4.211
C-H   C#CC1[CH]OC(=O)C1 + hydrogen atom, [H]  4.273
C-C   [C]#C + O=C1C[CH]CO1                    5.310
C-H   [C]#CC1COC(=O)C1 + hydrogen atom, [H]   5.802

O=S(=O)(CCOc1cnn(C=Nc2ccccn2)n1)C1CCOC1:

bond  radicals formed                                                  bond dissociation enthalpy (eV)
C-O   [CH2]CS(=O)(=O)C1CCOC1 + [O]c1cnn(C=Nc2ccccn2)n1                 2.980
C-S   O=[S](=O)CCOc1cnn(C=Nc2ccccn2)n1 + [CH]1CCOC1                    3.131
C-S   O=[S](=O)C1CCOC1 + [CH2]COc1cnn(C=Nc2ccccn2)n1                   3.149
C-H   O=S(=O)(CCOc1cnn(C=Nc2ccccn2)n1)C1[CH]OCC1 + hydrogen atom, [H]  3.979
C-C   [CH2]S(=O)(=O)C1CCOC1 + [CH2]Oc1cnn(C=Nc2ccccn2)n1               3.980
C-H   O=S(=O)(CCOc1cnn(C=Nc2ccccn2)n1)C1C[CH]OC1 + hydrogen atom, [H]  4.121
C-N   O=S(=O)(CCOC1=N[N]N=C1)C1CCOC1 + [CH]=Nc1ccccn1                  4.180
C-H   O=S(=O)(C[CH]Oc1cnn(C=Nc2ccccn2)n1)C1CCOC1 + hydrogen atom, [H]  4.209
C-H   O=S(=O)(CCOc1cnn(C=Nc2ccccn2)n1)[C]1CCOC1 + hydrogen atom, [H]   4.251
C-H   O=S(=O)(CCOc1cnn(C=Nc2ccccn2)n1)C1[CH]COC1 + hydrogen atom, [H]  4.303
C-H   O=S(=O)([CH]COc1cnn(C=Nc2ccccn2)n1)C1CCOC1 + hydrogen atom, [H]  4.339
C-H   O=S(=O)(CCOc1cnn([C]=Nc2ccccn2)n1)C1CCOC1 + hydrogen atom, [H]   4.628
C-H   O=S(=O)(CCOc1cnn(C=Nc2ccc[c]n2)n1)C1CCOC1 + hydrogen atom, [H]   4.657
C-O   [O]CCS(=O)(=O)C1CCOC1 + [c]1cnn(C=Nc2ccccn2)n1                   4.782
C-H   O=S(=O)(CCOc1cnn(C=Nc2c[c]ccn2)n1)C1CCOC1 + hydrogen atom, [H]   4.878
C-H   O=S(=O)(CCOc1cnn(C=Nc2cc[c]cn2)n1)C1CCOC1 + hydrogen atom, [H]   4.949
C-H   O=S(=O)(CCOc1cnn(C=Nc2[c]cccn2)n1)C1CCOC1 + hydrogen atom, [H]   4.979
C-H   O=S(=O)(CCOc1[c]nn(C=Nc2ccccn2)n1)C1CCOC1 + hydrogen atom, [H]   5.230

FC(F)(F)Oc1cc2ccccc2nn1:

bond  radicals formed                                 bond dissociation enthalpy (eV)
C-O   F[C](F)F + [O]c1cc2ccccc2nn1                    3.587
C-O   [O]C(F)(F)F + [c]1cc2ccccc2nn1                  4.748
C-H   FC(F)(F)Oc1[c]c2ccccc2nn1 + hydrogen atom, [H]  4.898
C-H   FC(F)(F)Oc1cc2c[c]ccc2nn1 + hydrogen atom, [H]  4.906
C-H   FC(F)(F)Oc1cc2cc[c]cc2nn1 + hydrogen atom, [H]  4.916
C-H   FC(F)(F)Oc1cc2[c]cccc2nn1 + hydrogen atom, [H]  4.930
C-H   FC(F)(F)Oc1cc2ccc[c]c2nn1 + hydrogen atom, [H]  5.017
C-F   fluorine atom, [F] + F[C](F)Oc1cc2ccccc2nn1     5.472